Bond dissociation enthalpy by substituent, calculated (gas phase, 298.15 K, ±0.5 kcal/mol)

substituent,molecule,product,bond dissociation enthalpy (kcal/mol)
ethynyl,C#CC(N)C(=O)NCN(C)C,C#CC(N)C([NH])=O + [CH2]N(C)C,92.4
vinyl,C=CC(N)C(=O)NCN(C)C,C=CC(N)C([NH])=O + [CH2]N(C)C,93.2
hydroxymethyl,CN(C)CNC(=O)C(N)CO,[CH2]N(C)C + [NH]C(=O)C(N)CO,93.7
tert-butyl,CN(C)CNC(=O)C(N)C(C)(C)C,[CH2]N(C)C + CC(C)(C)C(N)C([NH])=O,91.8
mercapto,CN(C)CNC(=O)C(N)S,[CH2]N(C)C + [NH]C(=O)C(N)S,92.8
carbamoyl,CN(C)CNC(=O)C(N)C(N)=O,[CH2]N(C)C + [NH]C(=O)C(N)C(N)=O,93.3
methoxymethyl,COCC(N)C(=O)NCN(C)C,COCC(N)C([NH])=O + [CH2]N(C)C,92.8
amino,CN(C)CNC(=O)C(N)N,[CH2]N(C)C + [NH]C(=O)C(N)N,94.1
H,CN(C)CNC(=O)CN,[CH2]N(C)C + [NH]C(=O)CN,91.9
isopropyl,CC(C)C(N)C(=O)NCN(C)C,CC(C)C(N)C([NH])=O + [CH2]N(C)C,92.3
acetamido,CC(=O)NC(N)C(=O)NCN(C)C,CC(=O)NC(N)C([NH])=O + [CH2]N(C)C,95.2
methoxycarbonyl,COC(=O)C(N)C(=O)NCN(C)C,COC(=O)C(N)C([NH])=O + [CH2]N(C)C,94.1
phenyl,CN(C)CNC(=O)C(N)c1ccccc1,[CH2]N(C)C + [NH]C(=O)C(N)c1ccccc1,92.3
methylthio,CSC(N)C(=O)NCN(C)C,CSC(N)C([NH])=O + [CH2]N(C)C,89.1
formyl,CN(C)CNC(=O)C(N)C=O,[CH2]N(C)C + [NH]C(=O)C(N)C=O,96.1
dimethylamino,CN(C)CNC(=O)C(N)N(C)C,[CH2]N(C)C + CN(C)C(N)C([NH])=O,93.8
2-thienyl,CN(C)CNC(=O)C(N)c1cccs1,[CH2]N(C)C + [NH]C(=O)C(N)c1cccs1,92.2
aminomethyl,CN(C)CNC(=O)C(N)CN,[CH2]N(C)C + [NH]C(=O)C(N)CN,94.6
hydroxy,CN(C)CNC(=O)C(N)O,[CH2]N(C)C + [NH]C(=O)C(N)O,94.7
allyl,C=CCC(N)C(=O)NCN(C)C,C=CCC(N)C([NH])=O + [CH2]N(C)C,93.6
methoxy,COC(N)C(=O)NCN(C)C,COC(N)C([NH])=O + [CH2]N(C)C,93.5
4-methoxyphenyl,COc1ccc(C(N)C(=O)NCN(C)C)cc1,COc1ccc(C(N)C([NH])=O)cc1 + [CH2]N(C)C,93.4
carboxy,CN(C)CNC(=O)C(N)C(=O)O,[CH2]N(C)C + [NH]C(=O)C(N)C(=O)O,94.4
methylsulfonyl,CN(C)CNC(=O)C(N)S(C)(=O)=O,[CH2]N(C)C + CS(=O)(=O)C(N)C([NH])=O,94.4
nitro,CN(C)CNC(=O)C(N)[N+](=O)[O-],[CH2]N(C)C + [NH]C(=O)C(N)[N+](=O)[O-],93.0
benzyl,CN(C)CNC(=O)C(N)Cc1ccccc1,[CH2]N(C)C + [NH]C(=O)C(N)Cc1ccccc1,94.5
dihydroxyboryl,CN(C)CNC(=O)C(N)B(O)O,[CH2]N(C)C + [NH]C(=O)C(N)B(O)O,94.1
trifluoromethyl,CN(C)CNC(=O)C(N)C(F)(F)F,[CH2]N(C)C + [NH]C(=O)C(N)C(F)(F)F,93.2
chloro,CN(C)CNC(=O)C(N)Cl,[CH2]N(C)C + [NH]C(=O)C(N)Cl,92.1
methyl,CC(N)C(=O)NCN(C)C,CC(N)C([NH])=O + [CH2]N(C)C,92.6
cyclopropyl,CN(C)CNC(=O)C(N)C1CC1,[CH2]N(C)C + [NH]C(=O)C(N)C1CC1,91.2
bromo,CN(C)CNC(=O)C(N)Br,[CH2]N(C)C + [NH]C(=O)C(N)Br,91.8
fluoro,CN(C)CNC(=O)C(N)F,[CH2]N(C)C + [NH]C(=O)C(N)F,92.1
cyano,CN(C)CNC(=O)C(N)C#N,[CH2]N(C)C + N#CC(N)C([NH])=O,93.6
acetyl,CC(=O)C(N)C(=O)NCN(C)C,CC(=O)C(N)C([NH])=O + [CH2]N(C)C,94.0
acetoxy,CC(=O)OC(N)C(=O)NCN(C)C,CC(=O)OC(N)C([NH])=O + [CH2]N(C)C,94.1
ethyl,CCC(N)C(=O)NCN(C)C,CCC(N)C([NH])=O + [CH2]N(C)C,92.3